Computed deprotonation enthalpies (gas phase, 298.15 K, machine-learned potential, ±0.02 eV)

NC(=S)NS

ion formed: atom | deprotonation enthalpy (eV)
NC(=S)N[S-]: S | 14.169
NC(=S)[N-]S: N | 14.600
[NH-]C(=S)NS: N | 14.881

CC1CC(=O)N(Cl)C1

CC1[CH-]C(=O)N(Cl)C1: C | 15.706

O=CC1CCC(c2ccco2)C1

O=C[C-]1CCC(c2ccco2)C1: C | 15.645

C#Cc1cnccc1Cl

[C-]#Cc1cnccc1Cl: C | 15.753

C#CCC=CCBr

[C-]#CCC=CCBr: C | 16.254

CSCC(=O)ON=CB(O)O

CSCC(=O)ON=CB([O-])O: O | 15.068
CS[CH-]C(=O)ON=CB(O)O: C | 15.077

C#CC(C)C(=O)NC(COCO)OC(S)(Cl)n1nnnc1F

C#CC(C)C(=O)NC(COCO)OC([S-])(Cl)n1nnnc1F: S | 13.500
[C-]#CC(C)C(=O)NC(COCO)OC(S)(Cl)n1nnnc1F: C | 15.459

CCOC(=O)COO

CCOC(=O)CO[O-]: O | 15.829

C#Cc1nc(C(C)C)cs1

[C-]#Cc1nc(C(C)C)cs1: C | 15.737

NC(=O)N1CCN(N)CC1

[NH-]C(=O)N1CCN(N)CC1: N | 15.492
[NH-]N1CCN(C(N)=O)CC1: N | 16.683

CCOC1CCCC1S

CCOC1CCCC1[S-]: S | 15.148

COC(=O)CCCCN(C)C

COC(=O)[CH-]CCCN(C)C: C | 16.066